Heats of reaction (computed, isolated molecules, 298.15 K, machine-learned potential, ±0.02 eV)

reaction: type; heat of reaction (eV); ΔG (eV)
N#Cc1nnc(Br)s1 + methane (C) = hydrogen cyanide (C#N) + Cc1nnc(Br)s1: exchange of groups with methane; -0.086; -0.119
N#Cc1nnc(Br)s1 + water (O) = NC(=O)c1nnc(Br)s1: addition of water to the C≡N bond; -1.195; -0.708
N#Cc1nnc(Br)s1 + hydrogen chloride (Cl) = N#Cc1nnc(Cl)s1 + hydrogen bromide (Br): exchange of bromine for chlorine; 0.061; 0.061
CCC(C)C=O + hydroxylamine (NO) = CCC(C)C=NO + water (O): oxime formation; -0.574; -0.525
CCC(C)C=O + methane (C) = ethane (CC) + CCCC=O: exchange of groups with methane; 0.153; 0.105
CCC(C)C=O + chlorine (ClCl) = CCC(C=O)CCl + hydrogen chloride (Cl): chlorination of a saturated carbon; -1.215; -1.197
CCC(C)C=O + methylamine (CN) = CCC(C)C=NC + water (O): imine formation with methylamine; -0.220; -0.178
SC1(S)OCCC1Br = SC1(S)C=CCO1 + hydrogen bromide (Br): loss of hydrogen bromide; 0.613; 0.137
SC1(S)OCCC1Br + chlorine (ClCl) = SC1(S)OCCC1(Cl)Br + hydrogen chloride (Cl): chlorination of a saturated carbon; -1.063; -1.009
SC1(S)OCCC1Br + hydrogen chloride (Cl) = SC1(S)OCCC1Cl + hydrogen bromide (Br): exchange of bromine for chlorine; 0.075; 0.071
SC1(S)OCCC1Br + ammonia (N) = NC1CCOC1(S)S + hydrogen bromide (Br): exchange of bromine for amino; 0.074; 0.088
C1NCC2CCC2CO1 + chlorine (ClCl) = ClC12CCC1CNCOC2 + hydrogen chloride (Cl): chlorination of a saturated carbon; -1.377; -1.352
C1NCC2CCC2CO1 + chlorine (ClCl) = ClC1OCNCC2CCC21 + hydrogen chloride (Cl): chlorination of a saturated carbon; -1.416; -1.400
C1NCC2CCC2CO1 + hydrogen ([H][H]) = CCC1CCOCNC1: opening of the four-membered ring with hydrogen; -1.322; -1.011
C1NCC2CCC2CO1 + hydrogen ([H][H]) = CC1CNCOCC1C: opening of the four-membered ring with hydrogen; -1.412; -1.088
NCCC(=O)Cl + methane (C) = acetyl chloride (CC(=O)Cl) + ethylamine (CCN): exchange of groups with methane; 0.166; 0.064
NCCC(=O)Cl + methane (C) = CCCN + O=CCl: exchange of groups with methane; 0.538; 0.445
NCCC(=O)Cl + chlorine (ClCl) = NCC(Cl)C(=O)Cl + hydrogen chloride (Cl): chlorination of a saturated carbon; -1.091; -1.063
NCCC(=O)Cl + water (O) = NCCC(=O)O + hydrogen chloride (Cl): hydrolysis of the acyl chloride; -0.412; -0.374
CN(C=O)CC1CCC1 + methane (C) = methylcyclobutane (CC1CCC1) + N,N-dimethylformamide (CN(C)C=O): exchange of groups with methane; 0.181; 0.074
CN(C=O)CC1CCC1 + hydrogen peroxide (OO) = CN(CC1CCC1)C(=O)O + water (O): oxidation of the C(=O)-H group with hydrogen peroxide; -3.568; -3.529
CN(C=O)CC1CCC1 + hydrogen ([H][H]) = CCC(C)CN(C)C=O: opening of the four-membered ring with hydrogen; -1.536; -1.195
CN(C=O)CC1CCC1 + water (O) = CNCC1CCC1 + formic acid (O=CO): hydrolysis of the C(=O)-N bond; 0.394; 0.334